**Computed conformers of CSC(=O)CC(=O)B(O)O (gas phase, atoms numbered as in the SMILES, hydrogens last, ±0.1 kcal/mol)**

conformer  shape                                                                                                                                                    ΔE (kcal/mol)
1          C1-S2-C3-O4 0°; S2-C3-C5-C6 115°; C3-C5-C6-O7 -123°; C5-C6-B8-O9 166°; C6-B8-O9-H16 3°; hydrogen bond O9-H···O7 2.27 Å; hydrogen bond O10-H···O4 1.85 Å  0.00
2          C1-S2-C3-O4 -1°; S2-C3-C5-C6 165°; C3-C5-C6-O7 120°; C5-C6-B8-O9 -12°; C6-B8-O9-H16 -180°                                                                1.33
3          C1-S2-C3-O4 -177°; S2-C3-C5-C6 -94°; C3-C5-C6-O7 114°; C5-C6-B8-O9 12°; C6-B8-O9-H16 10°; hydrogen bond O9-H···O4 1.93 Å                                 4.28
4          C1-S2-C3-O4 -176°; S2-C3-C5-C6 109°; C3-C5-C6-O7 135°; C5-C6-B8-O9 6°; C6-B8-O9-H16 9°; hydrogen bond O10-H···O7 2.22 Å                                  9.53